## Reaction enthalpies from bond strengths, computed (gas phase, 298.15 K, bond dissociation enthalpies in kcal/mol, machine-learned potential, ±0.4 kcal/mol)

CC(C)(Cl)CBr + [H][H] -> C + CC(Cl)CBr
Broken: C-C in CC(C)(Cl)CBr 85.2, H-H in [H][H] 104.1
Formed: C-H in C 104.7, C-H in CC(Cl)CBr 93.5
ΔH = 189.3 - 198.2 = -8.9 kcal/mol